Geometry of NCC/C=C/c1ccc(C(F)(F)F)cc1, C11H12F3N, computed (gas phase, Å, at the energy minimum):

Rotational constants (GHz): 1.830, 0.198, 0.194

27
NCC/C=C/c1ccc(C(F)(F)F)cc1
F 5.1225 -1.3076 0.4701
C 3.2517 -0.1659 -0.3887
C 2.6052 -0.2514 0.8406
H -5.1023 -0.1486 0.7580
N -3.8252 -1.0160 -0.6275
H 3.1503 -0.5771 1.7142
C 4.7122 -0.4802 -0.4972
C 2.5577 0.2652 -1.5129
C -3.1947 0.8305 0.8400
H -3.8347 -1.1055 1.5196
C 1.2636 0.0821 0.9403
C 1.2153 0.5987 -1.4041
H -1.2727 1.3876 -0.9810
H 0.6740 0.9294 -2.2804
H -2.8586 -1.3037 -0.7163
H 3.0612 0.3339 -2.4662
C -1.7359 0.5025 0.8484
H -4.3915 -1.8446 -0.7463
F 5.4674 0.6258 -0.4074
H 0.7776 0.0279 1.9040
H -3.4637 1.3267 1.7753
F 5.0130 -1.0548 -1.6681
C -0.8858 0.8383 -0.1286
C 0.5423 0.5021 -0.1825
C -4.0503 -0.4236 0.6871
H -3.4187 1.5113 0.0183
H -1.3801 -0.0832 1.6912